Computed geometry and vibrations (gas phase, Å, at the energy minimum)

N#Cc1ccc([C@H]2O[C@@H]2C2CC2)cc1, C12H11NO

Harmonic vibrations (cm^-1): 46, 52, 65, 108, 144, 154, 196, 254, 277, 363, 408, 425, 480, 519, 554, 557, 604, 651, 735, 736, 786, 799, 828, 848, 854, 865, 882, 917, 956, 978, 996, 1026, 1039, 1058, 1090, 1104, 1126, 1126, 1133, 1157, 1194, 1208, 1216, 1221, 1238, 1270, 1314, 1332, 1365, 1409, 1437, 1465, 1489, 1515, 1550, 1614, 1663, 2280, 3113, 3134, 3150, 3152, 3171, 3183, 3199, 3211, 3213, 3239, 3251
Zero-point energy: 524.5 kJ/mol
Entropy at 298.15 K (vibrations below 60 cm^-1 counted as 60): 459.6 J/(mol K)
Rotational constants (GHz): 3.131, 0.270, 0.258

25
N#Cc1ccc([C@H]2O[C@@H]2C2CC2)cc1 C12H11NO
N 0.2478 4.8629 -3.9718
C 0.1496 4.0168 -3.1869
C 0.0317 2.9706 -2.2129
C 0.4995 3.1755 -0.9139
C 0.3791 2.1620 0.0247
C -0.1966 0.9404 -0.3219
C -0.2828 -0.1439 0.6845
O -1.1662 -1.2277 0.3836
C 0.2365 -1.4931 0.4137
C 0.7118 -2.3955 1.4960
C -0.0367 -3.6758 1.7439
C -0.1071 -2.5540 2.7416
C -0.6685 0.7451 -1.6194
C -0.5564 1.7536 -2.5640
H 0.9457 4.1229 -0.6494
H 0.7341 2.3211 1.0342
H -0.3080 0.1714 1.7226
H 0.6641 -1.6584 -0.5717
H 1.7875 -2.4314 1.6026
H 0.5337 -4.5555 1.9972
H -0.9177 -3.8463 1.1436
H -1.0376 -2.0083 2.7888
H 0.4190 -2.6673 3.6764
H -1.1382 -0.1946 -1.8723
H -0.9244 1.6093 -3.5692

N#Cc1ccc([C@H]2O[C@H]2CF)cc1, C10H8FNO

Harmonic vibrations (cm^-1): 34, 48, 74, 123, 152, 188, 254, 280, 346, 408, 419, 453, 509, 538, 555, 577, 651, 709, 756, 816, 849, 855, 869, 914, 979, 998, 1022, 1040, 1056, 1074, 1126, 1138, 1179, 1196, 1216, 1227, 1268, 1276, 1320, 1336, 1376, 1418, 1442, 1496, 1521, 1552, 1612, 1663, 2282, 3073, 3129, 3134, 3149, 3186, 3202, 3212, 3215
Zero-point energy: 415.6 kJ/mol
Entropy at 298.15 K (vibrations below 60 cm^-1 counted as 60): 442.6 J/(mol K)
Rotational constants (GHz): 1.767, 0.406, 0.384

21
N#Cc1ccc([C@H]2O[C@H]2CF)cc1 C10H8FNO
N -0.0759 4.7432 1.9252
C -0.1711 3.7132 1.4047
C -0.2870 2.4368 0.7603
C 0.6506 2.0545 -0.1990
C 0.5379 0.8167 -0.8177
C -0.5067 -0.0415 -0.4845
C -0.6457 -1.3707 -1.1331
O 0.3944 -1.7768 -2.0225
C 0.2228 -2.5128 -0.8119
C 1.3475 -2.4069 0.1700
F 0.9106 -2.9088 1.3854
C -1.4482 0.3518 0.4672
C -1.3410 1.5826 1.0936
H 1.4571 2.7257 -0.4549
H 1.2528 0.5100 -1.5671
H -1.6429 -1.6069 -1.4894
H -0.1832 -3.5100 -0.9411
H 1.6559 -1.3733 0.3109
H 2.1985 -3.0039 -0.1554
H -2.2636 -0.3113 0.7231
H -2.0630 1.8883 1.8364

N#Cc1ccc([C@H]2O[C@@H]2CF)cc1, C10H8FNO

Harmonic vibrations (cm^-1): 38, 50, 84, 108, 140, 174, 235, 300, 325, 403, 409, 458, 497, 530, 554, 568, 652, 731, 745, 832, 845, 858, 870, 917, 977, 995, 1006, 1039, 1069, 1098, 1125, 1149, 1174, 1196, 1218, 1232, 1257, 1274, 1313, 1333, 1369, 1406, 1440, 1504, 1521, 1552, 1615, 1663, 2281, 3066, 3121, 3135, 3143, 3185, 3199, 3212, 3214
Zero-point energy: 415.1 kJ/mol
Entropy at 298.15 K (vibrations below 60 cm^-1 counted as 60): 445.0 J/(mol K)
Rotational constants (GHz): 2.476, 0.325, 0.311

21
N#Cc1ccc([C@H]2O[C@@H]2CF)cc1 C10H8FNO
N 4.2082 -1.9676 2.8658
C 3.2777 -1.5270 2.3354
C 2.1261 -0.9788 1.6787
C 0.8841 -1.5993 1.8200
C -0.2258 -1.0595 1.1879
C -0.1064 0.0900 0.4092
C -1.3007 0.6280 -0.2855
O -1.2160 1.9743 -0.7641
C -1.2832 0.9214 -1.7227
C -2.5485 0.8980 -2.5224
F -2.6838 -0.3435 -3.1195
C 1.1355 0.7089 0.2767
C 2.2504 0.1787 0.9074
H 0.7962 -2.4913 2.4223
H -1.1906 -1.5360 1.2991
H -2.2582 0.3741 0.1573
H -0.3619 0.7378 -2.2661
H -3.4060 1.0720 -1.8740
H -2.5278 1.6506 -3.3096
H 1.2156 1.6145 -0.3077
H 3.2151 0.6547 0.8118

N#Cc1ccc([C@H]2O[C@H]2N)cc1, C9H8N2O

Harmonic vibrations (cm^-1): 48, 65, 128, 142, 205, 263, 308, 351, 409, 418, 453, 522, 545, 556, 595, 652, 708, 752, 781, 797, 827, 856, 871, 890, 980, 1000, 1040, 1065, 1083, 1126, 1158, 1195, 1218, 1238, 1268, 1298, 1323, 1336, 1396, 1439, 1504, 1549, 1611, 1662, 1666, 2281, 3124, 3171, 3185, 3202, 3211, 3215, 3533, 3625
Zero-point energy: 405.8 kJ/mol
Entropy at 298.15 K (vibrations below 60 cm^-1 counted as 60): 419.0 J/(mol K)
Rotational constants (GHz): 2.812, 0.472, 0.456

20
N#Cc1ccc([C@H]2O[C@H]2N)cc1 C9H8N2O
N -3.9495 -1.4359 2.7072
C -2.9859 -1.2097 2.1057
C -1.7908 -0.9294 1.3635
C -1.8388 -0.8422 -0.0277
C -0.6797 -0.5679 -0.7414
C 0.5292 -0.3811 -0.0747
C 1.7775 -0.0689 -0.8196
O 1.6745 0.0500 -2.2422
C 1.9734 1.2313 -1.4640
N 1.0361 2.2694 -1.3416
C 0.5714 -0.4812 1.3166
C -0.5805 -0.7497 2.0378
H -2.7773 -0.9933 -0.5405
H -0.6969 -0.5081 -1.8200
H 2.6571 -0.6029 -0.4742
H 2.9860 1.5831 -1.6115
H 0.1001 1.9283 -1.1770
H 1.0371 2.8755 -2.1483
H 1.5101 -0.3445 1.8368
H -0.5529 -0.8228 3.1150

N#Cc1ccc([C@H]2O[C@@H]2O)cc1, C9H7NO2

Harmonic vibrations (cm^-1): 50, 63, 119, 152, 187, 261, 280, 333, 374, 409, 473, 515, 549, 554, 586, 651, 736, 746, 827, 848, 861, 877, 931, 979, 996, 1039, 1090, 1111, 1125, 1163, 1196, 1219, 1231, 1250, 1314, 1320, 1335, 1383, 1439, 1513, 1552, 1615, 1664, 2281, 3132, 3150, 3187, 3200, 3212, 3214, 3833
Zero-point energy: 371.6 kJ/mol
Entropy at 298.15 K (vibrations below 60 cm^-1 counted as 60): 420.6 J/(mol K)
Rotational constants (GHz): 3.624, 0.414, 0.390

19
N#Cc1ccc([C@H]2O[C@@H]2O)cc1 C9H7NO2
N 4.6426 0.5099 -1.9084
C 3.6107 0.3755 -1.4001
C 2.3307 0.2074 -0.7748
C 2.0113 -1.0037 -0.1586
C 0.7721 -1.1589 0.4435
C -0.1561 -0.1188 0.4297
C -1.4877 -0.3193 1.0492
O -2.2692 0.8625 1.3138
C -2.7303 -0.0480 0.3360
O -3.8250 -0.8110 0.6538
C 0.1723 1.0912 -0.1794
C 1.4102 1.2569 -0.7815
H 2.7331 -1.8070 -0.1508
H 0.5246 -2.0937 0.9280
H -1.5482 -1.0662 1.8327
H -2.7022 0.3382 -0.6778
H -4.6203 -0.3104 0.4573
H -0.5410 1.9025 -0.1600
H 1.6723 2.1929 -1.2526

N#Cc1ccc([C@H]2O[C@H]2OC(F)(F)F)cc1, C10H6F3NO2

Harmonic vibrations (cm^-1): 22, 33, 43, 88, 97, 132, 169, 207, 242, 352, 369, 396, 408, 436, 491, 531, 542, 557, 573, 617, 650, 668, 692, 720, 756, 819, 850, 858, 866, 919, 942, 977, 997, 1040, 1082, 1129, 1139, 1170, 1198, 1216, 1220, 1233, 1265, 1290, 1316, 1324, 1341, 1399, 1438, 1490, 1553, 1616, 1664, 2282, 3144, 3178, 3184, 3207, 3213, 3223
Zero-point energy: 386.2 kJ/mol
Entropy at 298.15 K (vibrations below 60 cm^-1 counted as 60): 487.4 J/(mol K)
Rotational constants (GHz): 1.161, 0.249, 0.227

22
N#Cc1ccc([C@H]2O[C@H]2OC(F)(F)F)cc1 C10H6F3NO2
N -2.7600 -4.6184 -0.5654
C -2.3273 -3.5463 -0.4989
C -1.7935 -2.2170 -0.4192
C -1.9184 -1.3538 -1.5084
C -1.4088 -0.0674 -1.4209
C -0.7667 0.3606 -0.2603
C -0.2293 1.7432 -0.2160
O 0.1918 2.2553 1.0657
C 1.1678 2.0299 0.0921
O 2.0033 0.9299 0.2933
C 3.1670 1.2109 0.9219
F 3.9254 2.0491 0.2113
F 2.9729 1.7726 2.1114
F 3.8236 0.0817 1.0813
C -0.6473 -0.5037 0.8255
C -1.1600 -1.7895 0.7492
H -2.4159 -1.6904 -2.4058
H -1.5128 0.6076 -2.2597
H -0.7582 2.4670 -0.8258
H 1.6830 2.9036 -0.2854
H -0.1614 -0.1606 1.7262
H -1.0751 -2.4644 1.5879